# Calculated conformers of COC(=O)OCCO (isolated molecules, atoms numbered as in the SMILES, hydrogens last, ±0.004 eV)

conformer	shape	energy above the lowest (eV)
1	C1-O2-C3-O4 1°; O2-C3-O5-C6 -175°; C3-O5-C6-C7 -73°; O5-C6-C7-O8 93°; C6-C7-O8-H16 -45°; hydrogen bond O8-H···O4 1.92 Å	0.000
2	C1-O2-C3-O4 0°; O2-C3-O5-C6 -179°; C3-O5-C6-C7 180°; O5-C6-C7-O8 -63°; C6-C7-O8-H16 59°	0.001
3	C1-O2-C3-O4 0°; O2-C3-O5-C6 -180°; C3-O5-C6-C7 83°; O5-C6-C7-O8 179°; C6-C7-O8-H16 75°	0.078
4	C1-O2-C3-O4 0°; O2-C3-O5-C6 -180°; C3-O5-C6-C7 80°; O5-C6-C7-O8 67°; C6-C7-O8-H16 -170°	0.086
5	C1-O2-C3-O4 0°; O2-C3-O5-C6 -180°; C3-O5-C6-C7 176°; O5-C6-C7-O8 -72°; C6-C7-O8-H16 170°	0.094

16
COC(=O)OCCO conformer 1, 0.000 eV
C 1.5783 2.1983 -1.2929
O 1.6106 0.7935 -1.0117
C 0.4634 0.3067 -0.5599
O -0.5512 0.9474 -0.4066
O 0.6223 -0.9835 -0.3087
C -0.5586 -1.7095 0.0985
C -1.0172 -1.3959 1.5114
O -1.9838 -0.3757 1.5946
H 0.8511 2.4097 -2.0716
H 2.5792 2.4452 -1.6249
H 1.3210 2.7558 -0.3970
H -1.3624 -1.5185 -0.6111
H -0.2411 -2.7453 0.0251
H -0.1346 -1.1729 2.1210
H -1.4830 -2.2914 1.9215
H -1.6940 0.3360 1.0123

16
COC(=O)OCCO conformer 2, 0.001 eV
C -1.6103 0.9038 -2.6165
O -0.5806 0.2410 -1.8748
C -0.6182 0.4899 -0.5688
O -1.4178 1.1868 -0.0033
O 0.3900 -0.1657 0.0065
C 0.4656 -0.0101 1.4340
C 1.6533 -0.8243 1.8728
O 1.4764 -2.2007 1.6099
H -2.5896 0.5887 -2.2675
H -1.5186 1.9806 -2.5077
H -1.4564 0.6078 -3.6470
H -0.4545 -0.3804 1.8820
H 0.5871 1.0439 1.6792
H 2.5564 -0.4439 1.3882
H 1.7742 -0.7224 2.9492
H 1.3429 -2.2948 0.6639

16
COC(=O)OCCO conformer 3, 0.078 eV
C 1.0438 2.8136 -0.9336
O 0.5083 2.0912 0.1803
C -0.0078 0.9108 -0.1463
O -0.0509 0.4446 -1.2558
O -0.4705 0.3389 0.9650
C -1.0572 -0.9557 0.7701
C 0.0137 -2.0288 0.7303
O -0.5786 -3.3029 0.5531
H 1.8603 2.2579 -1.3863
H 1.3998 3.7505 -0.5225
H 0.2717 2.9885 -1.6773
H -1.7177 -1.1058 1.6183
H -1.6344 -0.9590 -0.1527
H 0.5434 -2.0591 1.6798
H 0.7313 -1.8055 -0.0606
H -0.8551 -3.3791 -0.3617

16
COC(=O)OCCO conformer 4, 0.086 eV
C -3.0459 -0.2188 -0.5002
O -1.7936 0.2603 -0.9992
C -0.8427 0.3452 -0.0726
O -0.9711 0.0642 1.0922
O 0.2644 0.7960 -0.6558
C 1.3883 0.9385 0.2239
C 2.0823 -0.3730 0.4776
O 2.6851 -0.7940 -0.7339
H -2.9350 -1.2240 -0.1028
H -3.7131 -0.2163 -1.3537
H -3.4187 0.4375 0.2810
H 2.0576 1.6183 -0.2955
H 1.0594 1.3743 1.1647
H 1.3607 -1.1041 0.8451
H 2.8340 -0.2083 1.2559
H 2.9883 -1.6958 -0.6268